Reaction energies, computed (gas phase, 298.15 K, ±0.02 eV):

reaction: type | heat of reaction (eV) | Gibbs energy of reaction (eV) | log10 K
C=CC1CC=CCC1 + water, O -> C=CC1CCCC(O)C1: addition of water to the C=C bond | -0.456 | 0.042 | -0.7
C=CC1CC=CCC1 + hydrogen bromide, Br -> C=CC1CCCC(Br)C1: addition of hydrogen bromide to the C=C bond | -0.793 | -0.316 | 5.3
C=CC1CC=CCC1 + bromine, BrBr -> C=CC1CCC(Br)C(Br)C1: addition of bromine to the C=C bond | -1.354 | -0.842 | 14.2
C=CC1CC=CCC1 + methane, C -> ethylene, C=C + CC1CC=CCC1: exchange of groups with methane | 0.207 | 0.179 | -3.0